A distorted molecule: calculated positions (Å), relaxed positions (Å), forces (eV/Å, ±0.009) and work on the way back, half of force times distance (eV); atoms in the order of the SMILES, hydrogens last

# CC(=O)N[C@H](CO)CC1CC1

Positions:
C1 0.326 -2.314 -1.877
C2 1.004 -1.308 -1.092
O3 1.660 -1.459 -0.163
N4 0.555 -0.105 -1.239
C5 0.787 1.260 -0.363
C6 2.189 1.391 -0.188
O7 2.858 0.776 1.131
C8 0.001 0.888 1.057
C9 -1.550 0.919 0.751
C10 -2.564 0.353 1.779
C11 -2.113 -0.365 0.657
H12 1.234 -3.022 -2.306
H13 -0.249 -3.097 -1.443
H14 -0.191 -1.852 -2.777
H15 -0.288 0.116 -1.848
H16 0.424 1.970 -0.829
H17 2.787 1.249 -0.954
H18 2.209 2.402 0.236
H19 2.565 -0.347 0.787
H20 0.220 1.893 1.686
H21 0.286 0.104 1.592
H22 -1.880 1.867 0.333
H23 -3.399 0.799 2.043
H24 -1.880 -0.201 2.761
H25 -1.672 -1.363 0.631
H26 -3.000 -0.558 0.000

Relaxed positions:
C1 0.353 -2.326 -1.950
C2 0.913 -1.285 -1.015
O3 1.711 -1.596 -0.137
N4 0.483 -0.021 -1.215
C5 0.729 1.107 -0.309
C6 2.218 1.373 -0.063
O7 2.780 0.638 0.992
C8 -0.052 0.971 0.996
C9 -1.541 0.921 0.793
C10 -2.410 0.340 1.869
C11 -2.225 -0.402 0.575
H12 1.176 -2.914 -2.347
H13 -0.287 -2.993 -1.374
H14 -0.222 -1.902 -2.772
H15 -0.254 0.095 -1.887
H16 0.349 1.975 -0.854
H17 2.761 1.215 -1.001
H18 2.321 2.423 0.210
H19 2.605 -0.293 0.786
H20 0.215 1.818 1.633
H21 0.283 0.075 1.518
H22 -1.964 1.764 0.257
H23 -3.367 0.800 2.058
H24 -1.912 -0.053 2.744
H25 -1.604 -1.286 0.597
H26 -3.061 -0.447 -0.107

Forces:
C1 2.503 -2.617 -4.776
C2 -5.088 1.463 -1.959
O3 6.700 -3.381 6.617
N4 -4.353 7.411 -3.137
C5 1.020 -13.454 5.713
C6 0.920 2.578 8.051
O7 -2.889 -4.576 -4.548
C8 -2.035 8.690 -2.891
C9 2.903 1.763 1.876
C10 8.346 -2.880 5.150
C11 -4.864 -4.343 -5.100
H12 -2.043 1.771 0.578
H13 -0.741 0.102 1.097
H14 0.563 -0.832 1.155
H15 1.787 -1.063 0.756
H16 -3.958 6.497 -4.613
H17 2.714 -0.692 -3.661
H18 0.808 0.464 -0.793
H19 1.264 4.278 1.705
H20 -0.323 -2.330 -0.960
H21 1.574 -3.480 1.700
H22 -0.149 -0.659 -0.709
H23 -3.997 1.713 0.617
H24 -2.388 2.295 -2.248
H25 0.905 0.690 0.738
H26 0.820 0.592 -0.359

Work:
C1 0.224
C2 0.173
O3 0.488
N4 0.430
C5 1.154
C6 0.493
O7 0.745
C8 0.503
C9 0.054
C10 0.893
C11 0.562
H12 0.143
H13 0.057
H14 0.015
H15 0.027
H16 0.222
H17 0.063
H18 0.060
H19 0.140
H20 0.114
H21 -0.015
H22 0.067
H23 -0.058
H24 0.227
H25 0.045
H26 0.027

Sum of the work: 6.853 eV. Energy above the relaxed shape: 7.250 eV